# Calculated bond lengths and angles of OC1=CCC[C@@H]1[SiH3] (isolated molecules, atoms numbered as in the SMILES, hydrogens last)

bond: length (Å)
O1-C2: 1.359
C2=C3: 1.337
C3-C4: 1.506
C4-C5: 1.543
C5-C6: 1.547
C6-Si7: 1.883
C6-C2: 1.497

angle: value (degrees)
O1-C2-C3: 129.5
O1-C2-C6: 116.9
C3-C2-C6: 113.5
C2-C3-C4: 110.2
C3-C4-C5: 102.9
C4-C5-C6: 105.2
C5-C6-Si7: 112.3
C5-C6-C2: 101.4
Si7-C6-C2: 111.3